**Electron affinities of radicals (computed, isolated molecules, 298.15 K, machine-learned potential, ±1.9 kJ/mol)**

radical: anion, electron affinity (kJ/mol)
[NH]Cc1coc(CO)n1: [NH-]Cc1coc(CO)n1, 102
COC[N]COC: COC[N-]COC, 153
N#C[CH]CC=N: N#C[CH-]CC=N, 172
[CH2]S(=O)C=CC=CN: [CH2-]S(=O)C=CC=CN, 180
CS(=O)C=CC=C[NH]: CS(=O)C=CC=C[NH-], 210
NCc1coc(C[O])n1: NCc1coc(C[O-])n1, 225
O=C1C=CC=C[C]1Cl: O=c1cccc[c-]1Cl, 248